Bond strengths (computed, isolated molecules, 298.15 K, from a machine-learned potential, ±0.5 kcal/mol):

CSc1cc(C)on1:

| bond | radicals formed | bond dissociation enthalpy (kcal/mol) |
| --- | --- | --- |
| C-S | methyl radical, [CH3] + Cc1cc([S])no1 | 72.3 |
| C-H | [CH2]c1cc(SC)no1 + hydrogen atom, [H] | 90.4 |
| C-S | C[S] + Cc1c[c]no1 | 91.6 |
| C-H | [CH2]Sc1cc(C)on1 + hydrogen atom, [H] | 95.8 |
| C-C | CSc1c[c]on1 + methyl radical, [CH3] | 112.4 |
| C-H | CSc1[c]c(C)on1 + hydrogen atom, [H] | 121.6 |

CSc1cc(CN)no1:

| bond | radicals formed | bond dissociation enthalpy (kcal/mol) |
| --- | --- | --- |
| C-S | methyl radical, [CH3] + NCc1cc([S])on1 | 65.7 |
| C-N | [CH2]c1cc(SC)on1 + amino radical, [NH2] | 76.7 |
| C-H | CSc1cc([CH]N)no1 + hydrogen atom, [H] | 83.5 |
| C-S | C[S] + NCc1c[c]on1 | 92.1 |
| C-H | [CH2]Sc1cc(CN)no1 + hydrogen atom, [H] | 95.5 |
| N-H | CSc1cc(C[NH])no1 + hydrogen atom, [H] | 100.6 |
| C-C | CSc1c[c]no1 + [CH2]N | 101.0 |
| C-H | CSc1[c]c(CN)no1 + hydrogen atom, [H] | 121.9 |